Vibrations of C=C/C=C\O[C@H](C=C)CC, C9H14O (calculated, gas phase, harmonic)

Harmonic vibrations (cm^-1): 23, 81, 92, 104, 124, 132, 208, 229, 270, 304, 364, 387, 406, 480, 596, 652, 686, 710, 789, 798, 903, 909, 923, 927, 952, 972, 995, 1018, 1029, 1044, 1078, 1107, 1164, 1187, 1211, 1276, 1296, 1306, 1315, 1331, 1381, 1393, 1407, 1418, 1453, 1480, 1484, 1505, 1516, 1646, 1693, 1707, 2979, 3042, 3046, 3089, 3116, 3133, 3147, 3149, 3161, 3164, 3176, 3196, 3242, 3250
Zero-point energy: 546 kJ/mol
Entropy at 298.15 K (vibrations below 60 cm^-1 counted as 60): 445.8 J/(mol K)
Rotational constants (GHz): 1.877, 0.734, 0.592